# Geometry and vibrations of Cc1nnc([C@@H](O)[C@@H]2CCCC[C@H](C(F)(F)F)CC2)o1, C13H19F3N2O2 (computed, isolated molecules, Å, at the energy minimum)

Harmonic vibrations (cm^-1): 24, 32, 48, 67, 81, 93, 134, 157, 158, 175, 182, 211, 222, 240, 266, 293, 307, 326, 332, 349, 370, 397, 424, 445, 480, 489, 518, 562, 576, 653, 675, 683, 696, 720, 766, 790, 820, 828, 864, 869, 901, 943, 951, 968, 972, 1007, 1023, 1033, 1041, 1050, 1075, 1085, 1109, 1118, 1140, 1145, 1152, 1157, 1177, 1201, 1231, 1250, 1261, 1266, 1288, 1297, 1303, 1316, 1332, 1335, 1352, 1369, 1375, 1377, 1391, 1395, 1399, 1407, 1417, 1424, 1436, 1465, 1488, 1488, 1493, 1495, 1498, 1504, 1511, 1521, 1619, 1650, 2996, 3015, 3016, 3033, 3035, 3042, 3045, 3049, 3064, 3067, 3068, 3078, 3090, 3093, 3097, 3107, 3135, 3174, 3762
Zero-point energy: 846.3 kJ/mol
Entropy at 298.15 K (vibrations below 60 cm^-1 counted as 60): 588.9 J/(mol K)
Rotational constants (GHz): 0.691, 0.148, 0.139

39
Cc1nnc([C@@H](O)[C@@H]2CCCC[C@H](C(F)(F)F)CC2)o1 C13H19F3N2O2
C 3.6882 2.5994 -3.2576
C 2.8585 2.7814 -2.0488
N 2.2715 3.8468 -1.6279
N 1.6157 3.4821 -0.4415
C 1.8692 2.2352 -0.2619
C 1.3849 1.3880 0.8651
O 0.5683 2.1691 1.7100
C 0.6309 0.1449 0.3701
C -0.5844 0.5432 -0.4919
C -1.9138 0.7950 0.2394
C -2.9035 -0.3693 0.2254
C -2.5347 -1.6259 1.0124
C -1.3203 -2.3900 0.4575
C -1.6300 -3.8665 0.3780
F -2.6680 -4.1106 -0.4359
F -1.9419 -4.3883 1.5731
F -0.5942 -4.5731 -0.0980
C -0.0361 -2.1880 1.2658
C 0.3272 -0.7411 1.5782
O 2.6509 1.7079 -1.2312
H 3.2600 1.8323 -3.8996
H 4.6962 2.2942 -2.9850
H 3.7283 3.5405 -3.7954
H 2.2644 1.0485 1.4256
H 0.6052 3.0811 1.3993
H 1.3407 -0.3920 -0.2692
H -0.3179 1.4519 -1.0364
H -0.7413 -0.2107 -1.2646
H -1.7241 1.1217 1.2616
H -2.4086 1.6356 -0.2499
H -3.0925 -0.6584 -0.8132
H -3.8554 -0.0042 0.6166
H -2.3575 -1.3770 2.0605
H -3.4043 -2.2830 1.0017
H -1.1530 -2.1005 -0.5807
H 0.7944 -2.6606 0.7388
H -0.1490 -2.7180 2.2143
H 1.2206 -0.7682 2.2071
H -0.4450 -0.2734 2.1880